Bonds broken and formed (computed, isolated molecules, 298.15 K, bond dissociation enthalpies in kcal/mol, ±0.6 kcal/mol)

CC(=O)NN1CCC(CN)C1 + N → CN + NCC1CCN(NC=O)C1: ΔH 16.7 kcal/mol
  broken: C-C in CC(=O)NN1CCC(CN)C1 87.1, N-H in N 107.2
  formed: C-N in CN 84.2, C-H in NCC1CCN(NC=O)C1 93.4

CSCC=Cc1cccc(C=O)c1 + OO → O=Cc1cccc(O)c1 + CSCC=CO: ΔH -55.7 kcal/mol
  broken: C-C in CSCC=Cc1cccc(C=O)c1 117.4, O-O in OO 50.1
  formed: C-O in O=Cc1cccc(O)c1 112.1, C-O in CSCC=CO 111.1